Torsional profiles (computed, gas phase, the rest relaxed at each angle, atoms numbered as in the SMILES, hydrogens last, ±0.4 kJ/mol)

N[C@@H]1C=CCC[C@@H]1Br

| H9-N1-C2-C3 angle (degrees) | relative energy (kJ/mol) |
| --- | --- |
| -150 | 7 |
| -120 | 18 |
| -90 | 13 |
| -60 | 5 |
| -30 | 5 |
| 0 | 10 |
| 30 | 13 |
| 60 | 15 |
| 90 | 19 |
| 120 | 17 |
| 150 | 6 |
| 180 | 0 |

CP(C)/C=C/C=C=O

| C4-C5-C6-C7 angle (degrees) | relative energy (kJ/mol) |
| --- | --- |
| -150 | 6 |
| -120 | 21 |
| -90 | 25 |
| -60 | 16 |
| -30 | 8 |
| 0 | 5 |
| 30 | 8 |
| 60 | 16 |
| 90 | 25 |
| 120 | 21 |
| 150 | 6 |
| 180 | 0 |

CS[C@@H]1CO1

| C1-S2-C3-C4 angle (degrees) | relative energy (kJ/mol) |
| --- | --- |
| -150 | 12 |
| -120 | 11 |
| -90 | 10 |
| -60 | 12 |
| -30 | 14 |
| 0 | 7 |
| 30 | 3 |
| 60 | 10 |
| 90 | 13 |
| 120 | 4 |
| 150 | 0 |
| 180 | 5 |

CC(=O)[C@@H]1C(=O)NC(=O)[C@@H]1C(C)(C)C

| C8-C10-C11-C12 angle (degrees) | relative energy (kJ/mol) |
| --- | --- |
| -150 | 5 |
| -120 | 22 |
| -90 | 15 |
| -60 | 3 |
| -30 | 3 |
| 0 | 21 |
| 30 | 16 |
| 60 | 3 |
| 90 | 3 |
| 120 | 21 |
| 150 | 15 |
| 180 | 2 |

C=C=CCS(C)(=O)=O

| C3-C4-S5-C6 angle (degrees) | relative energy (kJ/mol) |
| --- | --- |
| -150 | 11 |
| -120 | 17 |
| -90 | 6 |
| -60 | 0 |
| -30 | 10 |
| 0 | 18 |
| 30 | 10 |
| 60 | 0 |
| 90 | 6 |
| 120 | 17 |
| 150 | 11 |
| 180 | 7 |